Bonds broken and formed, calculated (gas phase, 298.15 K, bond dissociation enthalpies in kcal/mol, ±0.5 kcal/mol)

CC(C)C(O)(C#N)CB(O)O + N → NCB(O)O + CC(C)C(O)C#N
Broken: C-C in CC(C)C(O)(C#N)CB(O)O 74.8, N-H in N 107.2
Formed: C-N in NCB(O)O 81.8, C-H in CC(C)C(O)C#N 86.0
ΔH = 182.0 - 167.8 = 14.2 kcal/mol

CC(O)(Br)C#N + F → CC(O)(F)C#N + Br
Broken: C-Br in CC(O)(Br)C#N 54.9, F-H in F 136.3
Formed: C-F in CC(O)(F)C#N 104.8, Br-H in Br 87.2
ΔH = 191.2 - 192.0 = -0.8 kcal/mol